# Computed tautomers (isolated molecules, 298.15 K, from a machine-learned potential, ±0.6 kcal/mol)

{"tautomer_a": "CN(CC1CO1)C(=O)COC(F)(F)F", "tautomer_b": "CN(CC1CO1)C(O)=COC(F)(F)F", "delta_h_a_to_b_kcal_per_mol": 21.3, "delta_g_a_to_b_kcal_per_mol": 21.8}
{"tautomer_a": "COC(=O)c1cc(OC(C)=O)cc(N(C)C)c1", "tautomer_b": "C=C(O)Oc1cc(C(=O)OC)cc(N(C)C)c1", "delta_h_a_to_b_kcal_per_mol": 24.0, "delta_g_a_to_b_kcal_per_mol": 24.5}
{"tautomer_a": "CC(=O)OC(N)C(=O)OCC(=O)O", "tautomer_b": "CC(=O)OC(=N)C(O)OC=C(O)O", "delta_h_a_to_b_kcal_per_mol": 40.7, "delta_g_a_to_b_kcal_per_mol": 41.2}
{"tautomer_a": "CC(=O)OC(N)C(=O)OCC(=O)O", "tautomer_b": "CC(=O)OC(=N)C(O)OCC(=O)O", "delta_h_a_to_b_kcal_per_mol": 17.1, "delta_g_a_to_b_kcal_per_mol": 17.2}
{"tautomer_a": "CC(=O)OC(N)C(=O)OCC(=O)O", "tautomer_b": "C=C(O)OC(=N)C(O)OC=C(O)O", "delta_h_a_to_b_kcal_per_mol": 62.8, "delta_g_a_to_b_kcal_per_mol": 63.6}
{"tautomer_a": "CC(=O)OC(N)C(=O)OCC(=O)O", "tautomer_b": "C=C(O)OC(=N)C(O)OCC(=O)O", "delta_h_a_to_b_kcal_per_mol": 39.7, "delta_g_a_to_b_kcal_per_mol": 40.8}
{"tautomer_a": "CC=CC(=O)CCO", "tautomer_b": "C=CCC(O)=CCO", "delta_h_a_to_b_kcal_per_mol": 14.5, "delta_g_a_to_b_kcal_per_mol": 14.6}
{"tautomer_a": "CC=CC(=O)CCO", "tautomer_b": "C=CC=C(O)CCO", "delta_h_a_to_b_kcal_per_mol": 10.2, "delta_g_a_to_b_kcal_per_mol": 10.6}
{"tautomer_a": "CC=CC(=O)CCO", "tautomer_b": "CC=CC(O)=CCO", "delta_h_a_to_b_kcal_per_mol": 9.0, "delta_g_a_to_b_kcal_per_mol": 9.3}
{"tautomer_a": "CC=CC(=O)CCO", "tautomer_b": "C=CCC(=O)CCO", "delta_h_a_to_b_kcal_per_mol": 4.6, "delta_g_a_to_b_kcal_per_mol": 4.4}
{"tautomer_a": "C#Cc1csc(C(C)C)n1", "tautomer_b": "C#CC1=CSC(=C(C)C)N1", "delta_h_a_to_b_kcal_per_mol": 20.4, "delta_g_a_to_b_kcal_per_mol": 19.0}
{"tautomer_a": "COC(=O)c1cc(O)cc(CN)c1", "tautomer_b": "COC(=O)C1=CC(=O)CC(CN)=C1", "delta_h_a_to_b_kcal_per_mol": 18.0, "delta_g_a_to_b_kcal_per_mol": 17.2}
{"tautomer_a": "CC(=O)OC1CCC=CC1F", "tautomer_b": "C=C(O)OC1CCC=CC1F", "delta_h_a_to_b_kcal_per_mol": 26.6, "delta_g_a_to_b_kcal_per_mol": 27.3}
{"tautomer_a": "CC(=O)CC=CC(=O)Cc1cccs1", "tautomer_b": "C=C(O)CC=CC(=O)Cc1cccs1", "delta_h_a_to_b_kcal_per_mol": 10.8, "delta_g_a_to_b_kcal_per_mol": 11.3}
{"tautomer_a": "CC(=O)CC=CC(=O)Cc1cccs1", "tautomer_b": "CC(=O)CC=CC(O)=Cc1cccs1", "delta_h_a_to_b_kcal_per_mol": 4.4, "delta_g_a_to_b_kcal_per_mol": 4.2}
{"tautomer_a": "CC(=O)CC=CC(=O)Cc1cccs1", "tautomer_b": "C=C(O)C=CC=C(O)Cc1cccs1", "delta_h_a_to_b_kcal_per_mol": 14.5, "delta_g_a_to_b_kcal_per_mol": 14.9}
{"tautomer_a": "CC(=O)CC=CC(=O)Cc1cccs1", "tautomer_b": "CC(O)=CC=CC(=O)Cc1cccs1", "delta_h_a_to_b_kcal_per_mol": 3.9, "delta_g_a_to_b_kcal_per_mol": 4.3}